# Isomers (calculated, isolated molecules, 298.15 K)

## C15H14O3 (±0.012 eV)

isomer: ΔH relative to the lowest isomer listed (eV)
COc1ccc(/C=C/C(=O)Cc2ccco2)cc1: 0.000
COc1ccc(/C=C\C(=O)Cc2ccco2)cc1: 0.170

## C12H18N2O2 (±0.011 eV)

C#C[C@@H]1C[C@H](C(N)=O)N(CC)[C@](C)(C=O)C1: 0.000
C#C[C@@H]1C[C@@H](C(N)=O)N(CC)[C@@](C)(C=O)C1: 0.102
C#C[C@@H]1C[C@H](C(N)=O)N(CC)[C@@](C)(C=O)C1: 0.000
C#C[C@@H]1C[C@@H](C(N)=O)N(CC)[C@](C)(C=O)C1: 0.063

## C6H11NO4 (±0.02 eV)

CC(=O)CCOC(=O)OCN: 0.180
CC(=O)COC(=O)OCCN: 0.486
NC(=O)COCOC[C@@H]1CO1: 2.026
CC(=O)NCOCOC(C)=O: 0.000

## C7H15NOS (±0.009 eV)

CCC/N=C(/CSC)OC: 0.129
CCC/N=C(\CSC)OC: 0.000